**Calculated electron affinities of radicals (isolated molecules, 298.15 K, machine-learned potential, ±0.6 kcal/mol)**

| radical | anion | electron affinity (kcal/mol) |
| --- | --- | --- |
| O=C1CCC(C(=O)O)C[C]1C1CC1 | O=C1CCC(C(=O)O)C[C-]1C1CC1 | 39.0 |
| O=C(O)C1C[CH]C(=O)C(C2CC2)C1 | O=C(O)C1C[CH-]C(=O)C(C2CC2)C1 | 40.9 |
| O=C(O)[C]1CCC(=O)C(C2CC2)C1 | O=C(O)[C-]1CCC(=O)C(C2CC2)C1 | 45.9 |
| [O]C(=O)C1CCC(=O)C(C2CC2)C1 | O=C([O-])C1CCC(=O)C(C2CC2)C1 | 87.9 |